**Effects of one substituent (computed, isolated molecules)**

Length of the C-C bond

| substituent | molecule | length of the C-C bond (Å) |
| --- | --- | --- |
| 2-hydroxyethyl | COC(=O)CC(=N)OCCCO | 1.504 |
| chloro | COC(=O)CC(=N)OCCl | 1.504 |
| ethynyl | C#CCOC(=N)CC(=O)OC | 1.506 |
| chloromethyl | COC(=O)CC(=N)OCCCl | 1.506 |
| H | COC(=N)CC(=O)OC | 1.507 |
| cyclobutyl | COC(=O)CC(=N)OCC1CCC1 | 1.508 |

Length of the C:C bond

| substituent | molecule | length of the C:C bond (Å) |
| --- | --- | --- |
| trifluoromethyl | N#Cc1nc(C(F)(F)F)c[nH]1 | 1.369 |
| nitro | N#Cc1nc([N+](=O)[O-])c[nH]1 | 1.370 |
| fluoro | N#Cc1nc(F)c[nH]1 | 1.370 |
| H | N#Cc1ncc[nH]1 | 1.371 |
| methylsulfonyl | CS(=O)(=O)c1c[nH]c(C#N)n1 | 1.371 |
| hydroxymethyl | N#Cc1nc(CO)c[nH]1 | 1.371 |
| bromo | N#Cc1nc(Br)c[nH]1 | 1.371 |
| chloro | N#Cc1nc(Cl)c[nH]1 | 1.372 |
| aminomethyl | N#Cc1nc(CN)c[nH]1 | 1.373 |
| isopropyl | CC(C)c1c[nH]c(C#N)n1 | 1.373 |
| methyl | Cc1c[nH]c(C#N)n1 | 1.373 |
| benzyl | N#Cc1nc(Cc2ccccc2)c[nH]1 | 1.374 |
| hydroxy | N#Cc1nc(O)c[nH]1 | 1.374 |
| cyano | N#Cc1c[nH]c(C#N)n1 | 1.375 |
| acetamido | CC(=O)Nc1c[nH]c(C#N)n1 | 1.376 |
| acetoxy | CC(=O)Oc1c[nH]c(C#N)n1 | 1.376 |
| vinyl | C=Cc1c[nH]c(C#N)n1 | 1.377 |
| methylthio | CSc1c[nH]c(C#N)n1 | 1.378 |
| phenyl | N#Cc1nc(-c2ccccc2)c[nH]1 | 1.378 |
| methoxy | COc1c[nH]c(C#N)n1 | 1.379 |

Length of the C=O bond

| substituent | molecule | length of the C=O bond (Å) |
| --- | --- | --- |
| fluoro | O=C(OCF)OCF | 1.194 |
| hydroxymethyl | O=C(OCF)OCCO | 1.198 |
| H | COC(=O)OCF | 1.199 |
| 4-nitrophenyl | O=C(OCF)OCc1ccc([N+](=O)[O-])cc1 | 1.199 |
| amino | NCOC(=O)OCF | 1.200 |
| methoxymethyl | COCCOC(=O)OCF | 1.200 |